**Electron affinities of radicals, calculated (gas phase, 298.15 K, ±1.9 kJ/mol)**

radical	anion	electron affinity (kJ/mol)
O=C([CH]F)CC1CC1	O=C([CH-]F)CC1CC1	176.4
O=C([CH]C1CC1)CF	O=C([CH-]C1CC1)CF	177.0
O=C([CH]F)CCc1ccccc1	O=C([CH-]F)CCc1ccccc1	185.3
O=C([CH]C1CC1)CCl	O=C([CH-]C1CC1)CCl	187.6
O=C([CH]F)CCl	O=C([CH-]F)CCl	203.1
O=C([CH]Cl)CC1CC1	O=C([CH-]Cl)CC1CC1	206.9
O=C([CH]Cc1ccccc1)CF	O=C([CH-]Cc1ccccc1)CF	213.1
[O]OCC(=O)CCl	O=C(CCl)CO[O-]	222.5
O=C([CH]Cl)CF	O=C([CH-]Cl)CF	224.3
O=C([CH]Cl)C[N+](=O)[O-]	O=C([CH-]Cl)C[N+](=O)[O-]	256.5
O=C([CH]Cl)COO	O=C([CH-]Cl)COO	261.6